A distorted molecule: calculated positions (Å), displacements from the relaxed shape (Å), forces (kcal/mol/Å, ±0.2) and work on the way back, half of force times distance (kcal/mol); atoms in the order of the SMILES, hydrogens last

**CC[C@@H]1N[C@H]1OC**

{"atoms": ["C", "C", "C", "N", "C", "O", "C", "H", "H", "H", "H", "H", "H", "H", "H", "H", "H", "H"],
 "positions": [[-0.867, -1.519, -1.959], [-1.495, -0.748, -0.81], [-0.477, -0.578, 0.279], [-0.663, 0.511, 1.354], [0.439, 0.53, 0.362], [1.673, 0.31, 0.892], [2.169, 1.469, 1.61], [-1.664, -1.588, -2.731], [-0.006, -1.052, -2.36], [-0.615, -2.518, -1.666], [-2.41, -1.163, -0.433], [-1.817, 0.296, -1.17], [-0.054, -1.564, 0.772], [-1.353, 1.162, 1.111], [0.367, 1.317, -0.426], [2.242, 2.406, 0.973], [3.097, 1.198, 2.036], [1.482, 1.697, 2.388]],
 "displacements": [[0.048, 0.015, 0.021], [-0.022, -0.031, 0.012], [0.01, 0.009, -0.024], [-0.008, 0.04, 0.027], [-0.003, -0.012, 0.0], [-0.033, -0.031, 0.023], [0.018, 0.003, 0.003], [-0.02, 0.035, 0.053], [0.01, 0.018, 0.023], [0.037, 0.021, -0.013], [-0.022, 0.017, 0.011], [-0.069, 0.012, -0.001], [0.074, -0.049, 0.04], [0.047, 0.062, 0.066], [-0.015, 0.004, -0.022], [0.022, 0.057, 0.007], [-0.04, -0.027, 0.044], [0.011, 0.026, -0.047]],
 "forces": [[-54.8, -5.5, -8.7], [18.0, 50.1, -10.6], [-4.2, -39.6, 51.6], [42.4, -43.9, -7.1], [-12.1, 32.3, -7.1], [26.2, 19.1, 3.7], [-23.6, 8.0, -36.4], [17.6, -2.9, 1.8], [17.1, 13.7, -7.5], [4.0, -12.7, 4.8], [-6.1, -14.6, 4.0], [13.8, -29.4, 9.1], [-24.2, 46.7, -24.1], [-30.0, 20.4, -16.8], [5.2, -11.6, 13.7], [2.7, -28.7, 8.2], [22.4, -4.7, 3.5], [-14.7, 3.5, 17.8]],
 "work": [[1.4], [1.0], [0.8], [1.1], [0.2], [0.7], [0.3], [0.2], [-0.1], [0.1], [0.0], [0.7], [2.5], [0.6], [0.2], [0.8], [0.3], [0.5]]}

Sum of the work: 11.3 kcal/mol. Energy above the relaxed shape: 11.7 kcal/mol